# Calculated conformers (isolated molecules, atoms numbered as in the SMILES, hydrogens last, ±0.4 kJ/mol)

## COCc1ccc(C(F)F)cc1

conformer: shape | energy above the lowest (kJ/mol)
1: C1-O2-C3-C4 -69°; O2-C3-C4-C5 -45°; C6-C7-C8-F9 153° | 0.00
2: C1-O2-C3-C4 179°; O2-C3-C4-C5 -40°; C6-C7-C8-F9 -34° | 1.85

## COCc1ccc(C=O)cc1

1: C1-O2-C3-C4 179°; O2-C3-C4-C5 -180°; C6-C7-C8-O9 0° | 0.00
2: C1-O2-C3-C4 70°; O2-C3-C4-C5 45°; C6-C7-C8-O9 1° | 0.13

## COCc1ccc(CC(=O)O)cc1

1: C1-O2-C3-C4 68°; O2-C3-C4-C5 -134°; C6-C7-C8-C9 -77°; C7-C8-C9-O10 93°; C8-C9-O11-H23 177° | 0.00
2: C1-O2-C3-C4 69°; O2-C3-C4-C5 45°; C6-C7-C8-C9 -83°; C7-C8-C9-O10 93°; C8-C9-O11-H23 177° | 0.01
3: C1-O2-C3-C4 -68°; O2-C3-C4-C5 134°; C6-C7-C8-C9 99°; C7-C8-C9-O10 98°; C8-C9-O11-H23 177° | 0.13
4: C1-O2-C3-C4 -68°; O2-C3-C4-C5 134°; C6-C7-C8-C9 -83°; C7-C8-C9-O10 6°; C8-C9-O11-H23 -179° | 1.10
5: C1-O2-C3-C4 177°; O2-C3-C4-C5 -34°; C6-C7-C8-C9 81°; C7-C8-C9-O10 -94°; C8-C9-O11-H23 -176° | 2.33

## COCc1ccc(CC(C)=O)cc1

1: C1-O2-C3-C4 68°; O2-C3-C4-C5 -128°; C6-C7-C8-C9 67°; C7-C8-C9-C10 75° | 0.00
2: C1-O2-C3-C4 68°; O2-C3-C4-C5 47°; C6-C7-C8-C9 68°; C7-C8-C9-C10 61° | 0.62
3: C1-O2-C3-C4 179°; O2-C3-C4-C5 175°; C6-C7-C8-C9 63°; C7-C8-C9-C10 76° | 1.43
4: C1-O2-C3-C4 -177°; O2-C3-C4-C5 30°; C6-C7-C8-C9 -108°; C7-C8-C9-C10 62° | 2.02

## COCc1ccc(N)cc1

1: C1-O2-C3-C4 -66°; O2-C3-C4-C5 -52°; C6-C7-N8-H18 157° | 0.00
2: C1-O2-C3-C4 -178°; O2-C3-C4-C5 -143°; C6-C7-N8-H18 27° | 3.23

## COCc1ccc(OC(C)=O)cc1

1: C1-O2-C3-C4 69°; O2-C3-C4-C5 -133°; C6-C7-O8-C9 63°; C7-O8-C9-C10 -180° | 0.00
2: C1-O2-C3-C4 -68°; O2-C3-C4-C5 -49°; C6-C7-O8-C9 -121°; C7-O8-C9-C10 180° | 0.29
3: C1-O2-C3-C4 -177°; O2-C3-C4-C5 -143°; C6-C7-O8-C9 -62°; C7-O8-C9-C10 179° | 2.46
4: C1-O2-C3-C4 -177°; O2-C3-C4-C5 -139°; C6-C7-O8-C9 125°; C7-O8-C9-C10 -179° | 3.34
5: C1-O2-C3-C4 70°; O2-C3-C4-C5 45°; C6-C7-O8-C9 91°; C7-O8-C9-C10 1° | 16.03